**Computed effects of one substituent (gas phase, 298.15 K, from a machine-learned potential, ±0.6 kcal/mol)**

**Bond dissociation enthalpy**

substituent: molecule | product | bond dissociation enthalpy (kcal/mol)
isopropyl: CC(=O)Oc1ccccc1C(C)C | CC(=O)Oc1cc[c]cc1C(C)C + [H] | 113.0
cyclopropyl: CC(=O)Oc1ccccc1C1CC1 | CC(=O)Oc1cc[c]cc1C1CC1 + [H] | 113.1
aminomethyl: CC(=O)Oc1ccccc1CN | CC(=O)Oc1cc[c]cc1CN + [H] | 113.1
methyl: CC(=O)Oc1ccccc1C | CC(=O)Oc1cc[c]cc1C + [H] | 113.2
hydroxymethyl: CC(=O)Oc1ccccc1CO | CC(=O)Oc1cc[c]cc1CO + [H] | 113.3
H: CC(=O)Oc1ccccc1 | CC(=O)Oc1cc[c]cc1 + [H] | 113.4
acetoxy: CC(=O)Oc1ccccc1OC(C)=O | CC(=O)Oc1c[c]ccc1OC(C)=O + [H] | 113.5
fluoro: CC(=O)Oc1ccccc1F | CC(=O)Oc1cc[c]cc1F + [H] | 113.6
acetyl: CC(=O)Oc1ccccc1C(C)=O | CC(=O)Oc1cc[c]cc1C(C)=O + [H] | 113.6
carboxy: CC(=O)Oc1ccccc1C(=O)O | CC(=O)Oc1cc[c]cc1C(=O)O + [H] | 113.7
formyl: CC(=O)Oc1ccccc1C=O | CC(=O)Oc1cc[c]cc1C=O + [H] | 113.8
nitro: CC(=O)Oc1ccccc1[N+](=O)[O-] | CC(=O)Oc1cc[c]cc1[N+](=O)[O-] + [H] | 114.0

**Deprotonation enthalpy**

substituent: molecule | product | deprotonation enthalpy (kcal/mol)
nitro: O=[N+]([O-])c1ccc(Br)[nH]1 | O=[N+]([O-])c1ccc(Br)[n-]1 | 325.6
cyano: N#Cc1ccc(Br)[nH]1 | N#Cc1ccc(Br)[n-]1 | 327.7
4-(trifluoromethyl)phenyl: FC(F)(F)c1ccc(-c2ccc(Br)[nH]2)cc1 | FC(F)(F)c1ccc(-c2ccc(Br)[n-]2)cc1 | 330.5
acetyl: CC(=O)c1ccc(Br)[nH]1 | CC(=O)c1ccc(Br)[n-]1 | 335.4
methoxycarbonyl: COC(=O)c1ccc(Br)[nH]1 | COC(=O)c1ccc(Br)[n-]1 | 337.9
mercapto: Sc1ccc(Br)[nH]1 | Sc1ccc(Br)[n-]1 | 339.5
isopropenyl: C=C(C)c1ccc(Br)[nH]1 | C=C(C)c1ccc(Br)[n-]1 | 342.0
benzyl: Brc1ccc(Cc2ccccc2)[nH]1 | Brc1ccc(Cc2ccccc2)[n-]1 | 343.0
aminomethyl: NCc1ccc(Br)[nH]1 | NCc1ccc(Br)[n-]1 | 343.7
ethyl: CCc1ccc(Br)[nH]1 | CCc1ccc(Br)[n-]1 | 345.8
cyclopropyl: Brc1ccc(C2CC2)[nH]1 | Brc1ccc(C2CC2)[n-]1 | 345.8
H: Brc1ccc[nH]1 | Brc1ccc[n-]1 | 346.4

**Oxime formation with NO**

substituent: molecule | product | reaction enthalpy (kcal/mol)
dihydroxyboryl: O=C(CCO)CB(O)O | OCCC(CB(O)O)=NO + O | -11.0
4-nitrophenyl: O=C(CCO)Cc1ccc([N+](=O)[O-])cc1 | O=[N+]([O-])c1ccc(CC(CCO)=NO)cc1 + O | -10.9
amino: NCC(=O)CCO | NCC(CCO)=NO + O | -10.8
cyano: N#CCC(=O)CCO | N#CCC(CCO)=NO + O | -10.6
cyanomethyl: N#CCCC(=O)CCO | N#CCCC(CCO)=NO + O | -10.2
2-furyl: O=C(CCO)Cc1ccco1 | OCCC(Cc1ccco1)=NO + O | -10.2
4-aminophenyl: Nc1ccc(CC(=O)CCO)cc1 | Nc1ccc(CC(CCO)=NO)cc1 + O | -10.1
4-pyridyl: O=C(CCO)Cc1ccncc1 | OCCC(Cc1ccncc1)=NO + O | -9.8
oxiranyl: O=C(CCO)CC1CO1 | OCCC(CC1CO1)=NO + O | -9.8
carboxymethyl: O=C(O)CCC(=O)CCO | O=C(O)CCC(CCO)=NO + O | -9.7
cyclopropyl: O=C(CCO)CC1CC1 | OCCC(CC1CC1)=NO + O | -9.0
cyclobutyl: O=C(CCO)CC1CCC1 | OCCC(CC1CCC1)=NO + O | -8.2